Geometry and vibrations, computed (gas phase, Å, at the energy minimum):

C=C(CCl)CO/C=C\c1ccco1, C10H11ClO2

24
C=C(CCl)CO/C=C\c1ccco1 C10H11ClO2
Cl -1.679 1.804 1.989
O -0.182 0.906 -1.128
H -0.057 0.245 1.354
C -2.085 -2.903 -0.007
C 0.118 2.211 -0.641
H 1.796 0.690 -1.732
H 2.327 3.437 0.340
H -1.931 -0.681 -0.358
H 0.799 2.725 -1.324
H -1.134 -4.923 -0.106
C 0.916 0.152 -1.398
O -0.009 -3.302 -0.723
H -3.076 -3.063 0.378
H -0.836 2.733 -0.629
C 0.893 -1.182 -1.292
H 1.779 -1.728 -1.580
C -0.226 -1.954 -0.814
H 0.508 1.283 2.686
C 0.706 2.152 0.739
C 0.013 1.266 1.721
C 1.802 2.835 1.069
H 2.196 2.814 2.076
C -1.148 -3.856 -0.233
C -1.490 -1.660 -0.386

Frequencies (harmonic, cm-1): 22, 36, 46, 90, 95, 125, 194, 208, 264, 304, 349, 396, 462, 503, 573, 608, 630, 678, 692, 746, 766, 780, 796, 830, 855, 884, 901, 921, 935, 940, 949, 994, 999, 1033, 1065, 1112, 1128, 1170, 1190, 1223, 1247, 1271, 1294, 1311, 1342, 1386, 1407, 1444, 1458, 1490, 1497, 1536, 1615, 1702, 1705, 3036, 3090, 3121, 3146, 3160, 3161, 3217, 3237, 3261, 3280, 3292
Zero-point energy: 118.9 kcal/mol
Entropy at 298.15 K (vibrations below 60 cm^-1 counted as 60): 473.0 J/(mol K)
Rotational constants (GHz): 1.102, 0.427, 0.346

C=C(CF)CO/C=C/B(O)O, C6H10BFO3

21
C=C(CF)CO/C=C/B(O)O C6H10BFO3
O -3.621 -2.656 -0.239
H -4.017 -1.795 -0.108
C 2.330 1.861 -0.843
H -0.338 0.933 1.152
B -2.250 -2.628 -0.245
C 1.541 2.702 1.359
H 2.837 0.900 -0.916
H 0.426 -2.343 -0.231
H 1.778 2.034 -1.770
H -1.913 -0.379 0.095
H -0.387 1.141 -0.610
H 2.345 3.421 1.387
C -0.085 -1.401 -0.086
C -1.426 -1.334 -0.057
O -1.602 -3.815 -0.432
F 3.291 2.846 -0.730
H -2.221 -4.540 -0.536
H 0.849 2.673 2.189
O 0.804 -0.399 0.052
C 0.262 0.906 0.241
C 1.398 1.873 0.328

Frequencies (harmonic, cm-1): 35, 40, 68, 88, 111, 140, 188, 191, 288, 323, 385, 402, 453, 489, 496, 551, 552, 657, 663, 735, 828, 869, 889, 945, 991, 998, 1003, 1014, 1019, 1035, 1068, 1101, 1189, 1255, 1271, 1279, 1307, 1365, 1398, 1406, 1418, 1439, 1458, 1508, 1512, 1662, 1720, 3006, 3044, 3074, 3104, 3160, 3170, 3204, 3258, 3868, 3900
Zero-point energy: 103.8 kcal/mol
Entropy at 298.15 K (vibrations below 60 cm^-1 counted as 60): 461.0 J/(mol K)
Rotational constants (GHz): 3.377, 0.335, 0.319

C=C(CF)CO/C=C\B(O)O, C6H10BFO3

21
C=C(CF)CO/C=C\B(O)O C6H10BFO3
H 3.700 0.229 0.354
H 0.869 -1.300 -0.863
O -0.672 0.099 0.823
B -2.531 0.223 -1.449
C 0.488 -0.024 1.649
H 2.594 -1.648 -0.581
H -2.045 -1.040 -0.070
C 1.635 -1.460 -0.103
O -3.321 0.472 -2.532
H 0.275 -0.861 2.309
O -2.640 -0.984 -0.824
F 1.273 -2.602 0.606
H 0.011 1.986 0.328
H 0.616 0.881 2.246
C 2.809 0.459 0.922
H -3.892 -0.276 -2.723
C -0.693 1.214 0.033
C 1.716 -0.298 0.832
C -1.537 1.331 -0.997
H -1.496 2.272 -1.528
H 2.840 1.326 1.567

Frequencies (harmonic, cm-1): 15, 34, 55, 99, 103, 143, 224, 258, 304, 320, 356, 402, 446, 514, 570, 602, 678, 692, 695, 734, 792, 802, 865, 952, 966, 968, 980, 1034, 1039, 1052, 1069, 1100, 1121, 1225, 1267, 1301, 1342, 1346, 1393, 1406, 1426, 1461, 1469, 1503, 1512, 1675, 1713, 3047, 3062, 3124, 3129, 3147, 3148, 3192, 3237, 3804, 3858
Zero-point energy: 104.0 kcal/mol
Entropy at 298.15 K (vibrations below 60 cm^-1 counted as 60): 454.6 J/(mol K)
Rotational constants (GHz): 1.858, 0.563, 0.495

C=C(CF)CO/C=C/CC(=O)O, C8H11FO3

23
C=C(CF)CO/C=C/CC(=O)O C8H11FO3
H 0.341 1.896 -3.037
F -1.227 2.867 -2.258
O 0.445 0.115 -1.120
H -0.408 -4.523 3.432
C -0.622 -1.291 0.524
H 0.557 3.648 -2.776
H 0.705 1.120 0.669
C 1.653 3.247 -0.466
O -0.727 -4.365 2.535
H -0.837 -0.492 1.217
C 0.155 2.727 -2.358
C 0.008 -1.070 -0.631
H 0.239 -1.873 -1.318
H -0.870 1.346 -0.123
H 1.992 4.139 -0.974
C 0.730 2.453 -1.007
H -0.692 -3.418 0.210
C -1.036 -2.669 0.923
H -2.125 -2.768 0.964
C -0.534 -3.051 2.292
O -0.044 -2.308 3.099
H 2.091 3.022 0.497
C 0.206 1.248 -0.294

Frequencies (harmonic, cm-1): 27, 31, 41, 64, 86, 116, 141, 214, 226, 275, 320, 343, 406, 445, 495, 520, 600, 637, 660, 684, 727, 803, 886, 898, 942, 952, 962, 980, 1014, 1039, 1047, 1069, 1128, 1156, 1209, 1248, 1262, 1269, 1298, 1328, 1347, 1368, 1398, 1419, 1422, 1462, 1469, 1512, 1514, 1715, 1718, 1821, 3022, 3034, 3071, 3075, 3099, 3129, 3149, 3191, 3215, 3239, 3772
Zero-point energy: 115.4 kcal/mol
Entropy at 298.15 K (vibrations below 60 cm^-1 counted as 60): 481.6 J/(mol K)
Rotational constants (GHz): 2.369, 0.298, 0.281

C=C(CF)CO/C=C\CC(=O)O, C8H11FO3

23
C=C(CF)CO/C=C\CC(=O)O C8H11FO3
H 2.003 -2.200 0.807
C -1.438 2.015 0.850
C -0.855 1.541 2.159
C 1.147 -1.497 -1.026
C 0.857 -2.723 -1.462
C -1.945 0.905 -0.012
F 2.899 -0.501 0.198
H -2.213 2.747 1.071
C -1.187 0.293 -0.918
H -0.632 2.552 0.345
O -0.733 2.562 3.033
C 0.881 -0.275 -1.855
H -0.315 2.194 3.821
H 1.050 -0.702 0.964
H -2.961 0.561 0.112
H 0.384 -2.880 -2.422
C 1.736 -1.260 0.328
O 0.095 0.683 -1.147
H 1.087 -3.598 -0.870
H 0.388 -0.550 -2.791
H -1.553 -0.526 -1.527
O -0.505 0.421 2.424
H 1.812 0.239 -2.082

Frequencies (harmonic, cm-1): 20, 30, 38, 61, 80, 110, 180, 206, 229, 261, 348, 400, 418, 485, 501, 531, 594, 644, 661, 701, 732, 744, 864, 886, 932, 945, 951, 972, 981, 1037, 1046, 1061, 1097, 1145, 1162, 1231, 1272, 1276, 1306, 1312, 1343, 1390, 1403, 1414, 1434, 1465, 1469, 1502, 1519, 1710, 1726, 1814, 3034, 3061, 3071, 3115, 3125, 3132, 3144, 3164, 3214, 3234, 3773
Zero-point energy: 115.4 kcal/mol
Entropy at 298.15 K (vibrations below 60 cm^-1 counted as 60): 477.3 J/(mol K)
Rotational constants (GHz): 1.370, 0.553, 0.461

C=C(CF)CO/C=C\CCO, C8H13FO2

24
C=C(CF)CO/C=C\CCO C8H13FO2
H -1.905 -2.409 -2.246
H 0.525 2.241 2.140
C 0.345 1.210 1.873
H 0.076 0.557 -3.120
C -1.904 -0.409 -0.428
H 1.691 0.453 3.349
C -1.304 -1.558 -2.537
H 3.025 -0.967 1.896
O 1.915 -0.658 0.180
H 1.029 -1.008 0.307
C 1.255 0.140 2.400
H 0.535 0.749 -1.409
O -0.987 -0.305 0.661
H 0.681 -0.769 2.597
C -0.300 0.657 -2.104
H -0.803 -1.604 -3.494
C -0.673 0.971 1.049
H 3.001 0.677 1.248
C 2.387 -0.204 1.441
H -2.578 0.450 -0.416
H -1.306 1.752 0.647
C -1.183 -0.495 -1.742
H -2.485 -1.313 -0.261
F -1.036 1.843 -2.034

Frequencies (harmonic, cm-1): 41, 59, 61, 97, 114, 136, 203, 231, 249, 259, 306, 347, 418, 430, 496, 575, 595, 674, 731, 737, 859, 863, 897, 929, 949, 970, 1000, 1013, 1035, 1042, 1064, 1110, 1112, 1142, 1210, 1264, 1268, 1280, 1313, 1350, 1355, 1370, 1387, 1408, 1430, 1451, 1469, 1490, 1506, 1522, 1528, 1708, 1716, 3016, 3037, 3048, 3069, 3074, 3092, 3122, 3130, 3147, 3177, 3205, 3237, 3797
Zero-point energy: 127.1 kcal/mol
Entropy at 298.15 K (vibrations below 60 cm^-1 counted as 60): 462.5 J/(mol K)
Rotational constants (GHz): 1.594, 0.675, 0.636